# Calculated reaction enthalpies from bond strengths (isolated molecules, 298.15 K, bond dissociation enthalpies in kJ/mol, ±1.9 kJ/mol)

C#CCC(=O)Br + [H][H] (hydrogen) → C#CCC=O + Br (hydrogen bromide): ΔH -18.9 kJ/mol
  broken: C-Br in C#CCC(=O)Br 288.0, H-H in [H][H] (hydrogen) 435.4
  formed: C-H in C#CCC=O 377.6, Br-H in Br (hydrogen bromide) 364.7

CBc1ccc(Cl)cc1 + Cl (hydrogen chloride) → CBCl + Clc1ccccc1 (chlorobenzene): ΔH -66.6 kJ/mol
  broken: B-C in CBc1ccc(Cl)cc1 501.2, Cl-H in Cl (hydrogen chloride) 431.1
  formed: B-Cl in CBCl 524.4, C-H in Clc1ccccc1 (chlorobenzene) 474.5